**Reaction energies (computed, gas phase, 298.15 K, ±2 kJ/mol)**

reaction	ΔH (kJ/mol)	Gibbs energy of reaction (kJ/mol)
CCC(C)(N)O + chlorine, ClCl = CC(Cl)C(C)(N)O + hydrogen chloride, Cl	-135	-131